Geometry and vibrations, calculated (gas phase, Å, at the energy minimum)

CO[C@]1(C)C[C@@H](C(N)=O)[C@@H](C#N)Cc2nn[nH]c21, C11H15N5O2:

33
C11H15N5O2
C -1.3481 0.6160 0.6955
C 0.2268 2.4974 1.0367
H -1.2287 -2.4782 -2.6528
H -2.0000 0.2048 -0.0725
O -0.6889 -1.6132 -0.9214
C 0.3830 -1.1491 -0.1031
C -0.8034 1.9571 0.1418
C -0.3022 -0.4399 1.0695
H 1.9374 -1.9541 1.1655
C 1.2449 -0.1909 -0.8763
H -2.2842 1.5198 3.7958
N 3.0158 0.6095 -1.9754
C -2.2783 0.8957 1.8735
H 0.1806 -3.2369 -1.8984
O -3.4856 0.8161 1.7564
H 0.3471 -1.6672 -2.7255
N 1.0284 2.8525 1.7918
H 0.5359 -3.0117 0.9446
N -1.6799 1.2181 3.0523
H -0.0565 2.8540 -1.6778
H -1.0725 1.4327 -1.9087
N 2.0699 1.5002 -2.0632
H -0.7138 1.4906 3.0917
H 0.4713 -0.0159 1.7136
N 2.5230 -0.4124 -1.2642
H -0.8151 -1.2135 1.6440
H -1.6358 2.6645 0.1412
C -0.3099 -2.2846 -2.1081
H 1.7272 -2.8543 -0.3431
C 0.9674 1.0473 -1.4046
C 1.2033 -2.3130 0.4442
C -0.2750 1.8576 -1.2970
H 3.1159 -1.1988 -1.0660

Vibrational wavenumbers, cm⁻¹: 32, 42, 69, 74, 110, 124, 135, 152, 198, 208, 238, 245, 273, 301, 313, 323, 341, 351, 403, 409, 421, 458, 493, 549, 557, 588, 598, 603, 659, 669, 701, 725, 761, 784, 830, 866, 880, 928, 952, 981, 1018, 1039, 1049, 1079, 1098, 1108, 1112, 1131, 1148, 1184, 1195, 1216, 1226, 1245, 1248, 1264, 1279, 1296, 1320, 1354, 1370, 1383, 1389, 1399, 1408, 1414, 1473, 1477, 1484, 1498, 1505, 1519, 1522, 1524, 1630, 1642, 1765, 2284, 3016, 3041, 3044, 3051, 3059, 3081, 3091, 3113, 3115, 3119, 3135, 3148, 3582, 3662, 3713
Zero-point energy: 703.4 kJ/mol
Entropy at 298.15 K (vibrations below 60 cm^-1 counted as 60): 545.8 J/(mol K)
Rotational constants (GHz): 0.638, 0.374, 0.298

CO[C@]1(C)CC(Cl)(Cl)[C@H]1S(N)(=O)=O, C6H11Cl2NO3S:

24
C6H11Cl2NO3S
C -0.7971 0.5714 0.3365
H 3.0633 -0.7673 -1.8110
C 0.0852 -0.2850 -0.6434
O 2.4092 -0.1342 0.5691
H 0.3007 0.5474 2.2106
H -1.0347 2.5740 -0.6753
Cl -0.3120 0.4227 -3.3146
H -2.0601 1.2421 -1.2984
Cl 1.5017 1.9150 -1.6476
S 1.6033 -1.0657 -0.1480
H -2.7437 -1.6202 1.7741
C 0.0569 0.8877 -1.6487
H -0.5323 -1.0877 -1.0444
H 0.7581 1.8376 1.1178
H -0.7978 1.9228 1.9707
O -1.9754 -0.0832 0.7242
C -1.1044 1.5050 -0.8530
C -1.7951 -1.0975 1.7018
N 2.2921 -1.3811 -1.5952
O 1.2398 -2.3219 0.4290
C -0.0853 1.2574 1.4834
H -1.0138 -1.8009 1.4049
H -1.5460 -0.6753 2.6757
H 2.4875 -2.3629 -1.7180

Vibrational wavenumbers, cm⁻¹: 53, 64, 107, 115, 144, 176, 197, 199, 216, 242, 256, 274, 282, 319, 338, 366, 400, 406, 452, 480, 524, 528, 566, 617, 677, 742, 806, 874, 895, 935, 942, 956, 1041, 1066, 1076, 1096, 1135, 1136, 1180, 1187, 1192, 1228, 1243, 1279, 1294, 1313, 1411, 1424, 1468, 1482, 1493, 1504, 1513, 1526, 1580, 3025, 3052, 3095, 3097, 3106, 3137, 3149, 3152, 3168, 3545, 3668
Zero-point energy: 473.8 kJ/mol
Entropy at 298.15 K (vibrations below 60 cm^-1 counted as 60): 498.3 J/(mol K)
Rotational constants (GHz): 0.666, 0.555, 0.433

CO[C@]1(C)C[C@H](/N=C(/c2nnn[nH]2)C(F)(F)F)C[C@H](SC)C1, C12H18F3N5OS:

40
C12H18F3N5OS
H -1.9383 -0.1349 -1.1693
H -2.3802 -4.5289 -1.6038
C -1.9703 -4.0250 -0.7337
C -1.1037 -1.8406 -0.1680
H 0.7340 2.6016 -3.2995
C 0.2746 -2.3625 0.2553
H 4.2500 -1.2447 2.9865
C 0.1470 3.8775 -1.7134
S 2.6815 -2.0703 1.4358
O -1.6824 -2.7053 -1.1467
N 0.5630 3.5253 -2.9397
C -0.6017 3.2858 0.7019
H 0.8195 -2.6439 -0.6505
H 3.5486 0.1010 2.0814
H 1.7837 -0.2757 -0.7216
H -0.6594 0.7849 0.7552
C -0.1378 0.5124 -0.1618
C 1.0862 -1.3200 1.0196
H -2.7118 -4.0539 0.0668
H 0.5896 -1.0888 1.9663
N 0.7264 4.6277 -3.6737
F 0.2075 2.7774 1.6411
N 0.4160 5.6214 -2.9075
H -1.6929 -0.8971 1.6985
H 0.1708 -3.2562 0.8716
C -0.9483 -0.5256 -0.9282
C -0.1212 2.8580 -0.6888
C 3.3267 -0.8388 2.5806
H -2.1057 -2.5989 1.6068
H 1.8046 0.7062 0.7452
H 2.6270 -0.6719 3.3973
H -3.0356 -1.4126 0.6757
N 0.0660 1.6523 -1.0434
H -0.4395 -0.7389 -1.8700
N 0.0480 5.1894 -1.6732
C 1.2386 -0.0475 0.1972
C -2.0391 -1.6802 1.0260
F -1.8313 2.8092 0.9286
H -1.0753 -4.5604 -0.4106
F -0.6349 4.5921 0.8660

Vibrational wavenumbers, cm⁻¹: 16, 33, 40, 41, 50, 54, 59, 101, 120, 142, 149, 154, 167, 173, 198, 221, 234, 278, 287, 292, 302, 325, 325, 331, 370, 391, 433, 451, 478, 488, 522, 538, 549, 572, 642, 649, 694, 736, 742, 764, 768, 780, 830, 875, 892, 895, 940, 944, 969, 975, 989, 1001, 1003, 1028, 1066, 1070, 1096, 1101, 1107, 1119, 1127, 1141, 1164, 1180, 1182, 1197, 1220, 1238, 1246, 1260, 1280, 1288, 1290, 1309, 1322, 1348, 1359, 1369, 1373, 1376, 1390, 1412, 1437, 1456, 1477, 1477, 1484, 1488, 1492, 1496, 1501, 1512, 1520, 1522, 1574, 1688, 3020, 3026, 3034, 3043, 3045, 3046, 3048, 3081, 3082, 3094, 3099, 3106, 3125, 3128, 3132, 3140, 3146, 3654
Zero-point energy: 824.2 kJ/mol
Entropy at 298.15 K (vibrations below 60 cm^-1 counted as 60): 657.8 J/(mol K)
Rotational constants (GHz): 0.360, 0.141, 0.129

CO[C@]1(C)C[C@H](NS(=O)(=O)c2ccc3cccnc3c2)OCN1, C15H19N3O4S:

42
C15H19N3O4S
C -0.2069 1.1031 -1.9400
C -1.2937 -3.0207 -1.8750
C 1.1389 2.4021 2.2726
O -0.7776 -1.7547 -1.4867
C 0.9225 1.3844 3.2330
H -1.7430 -0.0198 -1.0753
O -1.7908 3.3117 -0.7010
H 0.1720 2.0841 -1.6629
H -2.3053 -3.0704 -1.4833
N -1.5130 0.9392 -1.3123
H -2.0488 0.1897 2.0394
H 2.0201 3.0244 2.3568
N -0.5204 -0.4150 4.0388
C 0.2386 2.6078 1.2605
H 0.7868 -0.0840 -0.4287
N 0.1420 -1.2104 -3.5722
S -2.0188 2.0008 -0.1893
H 1.0121 -1.1121 -4.0786
H 0.0971 -1.4018 5.7109
C 1.5257 0.1388 5.1897
C -0.7412 -0.1112 -3.8702
H -0.8004 0.0219 -4.9453
C -0.9118 1.7896 1.1766
C 0.7662 0.0048 -1.5157
H -1.3121 -3.1167 -2.9593
O -0.3096 1.1368 -3.3465
C -1.1590 0.8007 2.0946
C 0.3381 -0.6104 5.0116
H 0.3762 3.3977 0.5365
H 1.7603 0.2924 -1.8594
C 1.8171 1.1350 4.2999
H 1.6962 -2.5163 -0.8836
H 2.7120 1.7350 4.3985
C -0.2399 0.5782 3.1462
C 1.5418 -2.3435 -1.9473
H 1.3127 -3.2875 -2.4367
H 2.1785 -0.0830 6.0211
H -1.7328 -0.3420 -3.4779
C 0.4174 -1.3447 -2.1460
H 2.4662 -1.9541 -2.3722
H -0.7065 -3.8317 -1.4429
O -3.3065 1.5517 0.2220

Vibrational wavenumbers, cm⁻¹: 13, 19, 37, 66, 84, 105, 121, 145, 159, 185, 190, 200, 226, 248, 266, 291, 310, 319, 328, 349, 375, 404, 410, 440, 467, 482, 495, 518, 530, 544, 561, 566, 580, 609, 618, 660, 673, 694, 718, 760, 778, 783, 792, 799, 856, 870, 891, 904, 920, 932, 958, 972, 978, 988, 990, 1003, 1013, 1038, 1046, 1082, 1094, 1106, 1126, 1138, 1147, 1159, 1185, 1193, 1205, 1212, 1217, 1221, 1260, 1264, 1271, 1285, 1304, 1331, 1351, 1380, 1389, 1397, 1409, 1413, 1415, 1424, 1463, 1467, 1471, 1475, 1479, 1486, 1497, 1506, 1515, 1519, 1527, 1534, 1607, 1639, 1662, 3035, 3047, 3054, 3064, 3108, 3112, 3115, 3128, 3141, 3148, 3150, 3166, 3180, 3183, 3209, 3210, 3211, 3514, 3541
Zero-point energy: 893.7 kJ/mol
Entropy at 298.15 K (vibrations below 60 cm^-1 counted as 60): 607.3 J/(mol K)
Rotational constants (GHz): 0.368, 0.169, 0.142

CO[C@]1(C)C[C@@H](NS(=O)(=O)c2ccc3cccnc3c2)OCN1, C15H19N3O4S:

42
C15H19N3O4S
C -0.2485 2.4882 -1.4937
H 0.9941 0.9781 1.7402
O -1.3225 -1.2510 -2.9768
C -0.3659 -2.4800 -0.5544
C -0.7028 3.1297 -0.1789
H 1.4353 0.5969 -2.6763
S 0.0957 -1.1668 -2.8795
O 0.8069 0.7231 -0.2507
H 2.7974 -4.4188 2.1648
H -1.3109 5.0014 -1.0330
H 1.0073 3.1445 0.9362
H 0.7154 2.9121 -1.7838
H 2.6583 -2.1442 -2.0662
H 0.3781 4.9590 -0.5136
H -3.5840 2.5137 1.2593
H 3.3881 -3.3525 -0.0304
N -0.9353 -3.5014 1.5190
C 1.9489 -2.4286 -1.3024
H -1.0573 0.5265 -1.1313
C 1.7607 -4.1639 1.9890
H -2.0822 3.0773 2.0284
C 1.4005 -3.4789 0.8063
C -0.0852 0.9890 -1.3252
C -0.6336 4.6436 -0.2596
C -0.5542 -4.1343 2.6045
N 0.1104 2.6768 0.9482
O -2.0252 2.6561 -0.0048
C -2.7075 3.1433 1.1385
H -3.0311 4.1760 0.9975
H -1.4113 -2.2509 -0.7020
H 1.0149 -5.0122 3.8070
C 0.7843 -4.4908 2.8896
O 0.9570 -1.5018 -3.9657
C 0.5804 -2.1166 -1.4746
H -1.3362 -4.3892 3.3092
C 0.0314 -3.1698 0.6163
H -0.9032 5.0945 0.6930
H -0.6818 0.7838 1.1649
C 2.3465 -3.1004 -0.1796
H -0.9759 2.6942 -2.2774
N 0.4575 0.3929 -2.5166
C 0.2852 1.2513 0.9649

Vibrational wavenumbers, cm⁻¹: 13, 22, 29, 60, 80, 105, 138, 142, 147, 163, 184, 189, 234, 254, 256, 275, 305, 317, 325, 340, 366, 401, 415, 429, 455, 478, 488, 511, 523, 529, 538, 550, 573, 597, 614, 626, 660, 675, 685, 765, 779, 783, 784, 797, 850, 859, 883, 906, 926, 936, 946, 963, 970, 982, 1002, 1016, 1042, 1048, 1054, 1092, 1106, 1120, 1125, 1146, 1161, 1164, 1184, 1187, 1201, 1212, 1216, 1230, 1250, 1260, 1270, 1287, 1323, 1329, 1352, 1363, 1380, 1394, 1411, 1414, 1418, 1419, 1465, 1466, 1469, 1474, 1480, 1483, 1498, 1504, 1508, 1516, 1526, 1536, 1610, 1640, 1663, 3028, 3044, 3045, 3048, 3056, 3100, 3119, 3126, 3141, 3142, 3145, 3166, 3181, 3183, 3209, 3209, 3215, 3541, 3564
Zero-point energy: 891.8 kJ/mol
Entropy at 298.15 K (vibrations below 60 cm^-1 counted as 60): 612.8 J/(mol K)
Rotational constants (GHz): 0.346, 0.170, 0.134

CO[C@]1(C)C[C@H](O)C[C@](S)(OC)C1, C9H18O3S:

31
C9H18O3S
H -1.5408 1.1397 0.4105
C -0.8619 0.4930 -0.1464
C 1.8811 2.8618 -0.5076
C -1.2142 -0.9833 0.0608
C 0.5793 0.9266 0.1491
C -0.1372 -1.8884 -0.5215
S -1.4402 -1.3063 1.8627
C 1.5709 -0.0705 -0.4543
O 0.6450 2.1819 -0.5429
H -1.0271 0.6872 -1.2088
H -3.7606 -0.5065 0.6740
H -0.1996 -1.7916 -1.6105
H -3.4252 0.4677 -0.7791
C 1.2643 -1.5119 -0.0764
H 1.8579 1.4816 1.8038
H 0.7050 0.2165 2.1952
O -2.3859 -1.3323 -0.6458
H 2.5902 0.1630 -0.1453
H 0.1479 1.8851 2.0271
H 2.1993 -2.3089 -1.5835
C 0.8382 1.1387 1.6352
H 2.6884 2.2716 -0.9464
H -0.3501 -2.9265 -0.2690
C -3.5375 -0.5463 -0.3930
H 1.7452 3.7603 -1.1031
H -1.7455 -2.5989 1.6985
H 1.3532 -1.6445 1.0017
H 1.5204 0.0209 -1.5451
H -4.3529 -1.0360 -0.9164
H 2.1655 3.1561 0.5043
O 2.2270 -2.3996 -0.6276

Vibrational wavenumbers, cm⁻¹: 42, 97, 114, 115, 144, 182, 198, 208, 217, 242, 260, 270, 302, 314, 327, 336, 370, 381, 405, 431, 440, 487, 510, 540, 601, 649, 801, 861, 877, 886, 904, 946, 951, 993, 1001, 1030, 1082, 1106, 1119, 1135, 1145, 1158, 1182, 1183, 1196, 1212, 1220, 1236, 1272, 1288, 1296, 1319, 1332, 1373, 1374, 1396, 1414, 1438, 1470, 1476, 1479, 1484, 1494, 1501, 1506, 1512, 1520, 1522, 1523, 2700, 3012, 3018, 3021, 3027, 3043, 3047, 3077, 3082, 3094, 3095, 3100, 3106, 3123, 3135, 3143, 3147, 3817
Zero-point energy: 700.9 kJ/mol
Entropy at 298.15 K (vibrations below 60 cm^-1 counted as 60): 498.7 J/(mol K)
Rotational constants (GHz): 0.866, 0.550, 0.447